**Computed conformers (isolated molecules, atoms numbered as in the SMILES, hydrogens last, ±0.1 kcal/mol)**

**OCc1cscc1Br**

| conformer | shape | relative energy (kcal/mol) |
| --- | --- | --- |
| 1 | H9-O1-C2-C3 -67°; O1-C2-C3-C4 -109° | 0.00 |
| 2 | H9-O1-C2-C3 -180°; O1-C2-C3-C4 1° | 0.45 |
| 3 | H9-O1-C2-C3 -162°; O1-C2-C3-C4 -102° | 1.81 |

**CO[C@]1(CCC2CCCC2)SCO[C@H]1CO**

| conformer | shape | relative energy (kcal/mol) |
| --- | --- | --- |
| 1 | C1-O2-C3-C4 60°; O2-C3-C4-C5 53°; C3-C4-C5-C6 -179°; C4-C5-C6-C7 -70°; O13-C14-C15-O16 -54°; hydrogen bond O16-H···O13 2.23 Å | 0.00 |
| 2 | C1-O2-C3-C4 -177°; O2-C3-C4-C5 -48°; C3-C4-C5-C6 -69°; C4-C5-C6-C7 -178°; O13-C14-C15-O16 -53°; hydrogen bond O16-H···O13 2.21 Å | 0.01 |
| 3 | C1-O2-C3-C4 178°; O2-C3-C4-C5 -62°; C3-C4-C5-C6 -175°; C4-C5-C6-C7 -69°; O13-C14-C15-O16 -175°; hydrogen bond O16-H···O2 2.22 Å | 1.23 |
| 4 | C1-O2-C3-C4 -52°; O2-C3-C4-C5 -57°; C3-C4-C5-C6 177°; C4-C5-C6-C7 180°; O13-C14-C15-O16 61° | 2.32 |
| 5 | C1-O2-C3-C4 179°; O2-C3-C4-C5 -59°; C3-C4-C5-C6 -178°; C4-C5-C6-C7 -179°; O13-C14-C15-O16 66° | 2.65 |

**CO[C@]1(CCC2CCCC2)SCO[C@@H]1CO**

| conformer | shape | relative energy (kcal/mol) |
| --- | --- | --- |
| 1 | C1-O2-C3-C4 59°; O2-C3-C4-C5 54°; C3-C4-C5-C6 -170°; C4-C5-C6-C7 -177°; O13-C14-C15-O16 66° | 0.00 |
| 2 | C1-O2-C3-C4 171°; O2-C3-C4-C5 174°; C3-C4-C5-C6 173°; C4-C5-C6-C7 -64°; O13-C14-C15-O16 65° | 0.29 |
| 3 | C1-O2-C3-C4 60°; O2-C3-C4-C5 50°; C3-C4-C5-C6 -177°; C4-C5-C6-C7 -62°; O13-C14-C15-O16 161°; hydrogen bond O16-H···O2 2.01 Å | 0.62 |
| 4 | C1-O2-C3-C4 61°; O2-C3-C4-C5 -92°; C3-C4-C5-C6 175°; C4-C5-C6-C7 177°; O13-C14-C15-O16 66° | 1.59 |
| 5 | C1-O2-C3-C4 58°; O2-C3-C4-C5 166°; C3-C4-C5-C6 175°; C4-C5-C6-C7 -178°; O13-C14-C15-O16 171° | 1.71 |